## Conformers (computed, gas phase, atoms numbered as in the SMILES, hydrogens last, from a machine-learned potential, ±0.4 kJ/mol)

### C[Si](C)(C)C(F)(F)[C@H]1CC[C@H](S)CC[C@H]1COc1cn[nH]n1

| conformer | shape | ΔE (kJ/mol) |
| --- | --- | --- |
| 1 | C1-Si2-C5-F6 -47°; Si2-C5-C8-C9 173°; C10-C11-S12-H38 171°; C14-C15-C16-O17 -31°; C15-C16-O17-C18 -72° | 0.0 |
| 2 | C1-Si2-C5-F6 -52°; Si2-C5-C8-C9 178°; C10-C11-S12-H38 -61°; C14-C15-C16-O17 -53°; C15-C16-O17-C18 -178° | 1.3 |
| 3 | C1-Si2-C5-F6 -60°; Si2-C5-C8-C9 72°; C10-C11-S12-H38 -66°; C14-C15-C16-O17 -53°; C15-C16-O17-C18 109° | 2.1 |
| 4 | C1-Si2-C5-F6 -164°; Si2-C5-C8-C9 174°; C10-C11-S12-H38 64°; C14-C15-C16-O17 -30°; C15-C16-O17-C18 -71° | 2.3 |
| 5 | C1-Si2-C5-F6 54°; Si2-C5-C8-C9 -69°; C10-C11-S12-H38 -68°; C14-C15-C16-O17 -60°; C15-C16-O17-C18 -79° | 4.1 |

### C[Si](C)(C)C(F)(F)[C@H]1CC[C@H](S)CC[C@@H]1COc1cn[nH]n1

| conformer | shape | ΔE (kJ/mol) |
| --- | --- | --- |
| 1 | C1-Si2-C5-F6 173°; Si2-C5-C8-C9 51°; C10-C11-S12-H38 62°; C14-C15-C16-O17 61°; C15-C16-O17-C18 180° | 0.0 |
| 2 | C1-Si2-C5-F6 62°; Si2-C5-C8-C9 168°; C10-C11-S12-H38 57°; C14-C15-C16-O17 -79°; C15-C16-O17-C18 -175° | 2.5 |
| 3 | C1-Si2-C5-F6 -80°; Si2-C5-C8-C9 -73°; C10-C11-S12-H38 49°; C14-C15-C16-O17 -66°; C15-C16-O17-C18 -179° | 5.4 |
| 4 | C1-Si2-C5-F6 40°; Si2-C5-C8-C9 55°; C10-C11-S12-H38 -66°; C14-C15-C16-O17 66°; C15-C16-O17-C18 -178° | 7.2 |
| 5 | C1-Si2-C5-F6 40°; Si2-C5-C8-C9 56°; C10-C11-S12-H38 -66°; C14-C15-C16-O17 -61°; C15-C16-O17-C18 -177° | 11.2 |

### CCc1cccc(NCOC)c1

| conformer | shape | ΔE (kJ/mol) |
| --- | --- | --- |
| 1 | C1-C2-C3-C4 -93°; C6-C7-N8-C9 -158°; C7-N8-C9-O10 -82°; N8-C9-O10-C11 -63° | 0.0 |
| 2 | C1-C2-C3-C4 -91°; C6-C7-N8-C9 -173°; C7-N8-C9-O10 60°; N8-C9-O10-C11 61° | 0.1 |
| 3 | C1-C2-C3-C4 -92°; C6-C7-N8-C9 158°; C7-N8-C9-O10 82°; N8-C9-O10-C11 63° | 0.1 |
| 4 | C1-C2-C3-C4 -87°; C6-C7-N8-C9 9°; C7-N8-C9-O10 60°; N8-C9-O10-C11 61° | 0.5 |
| 5 | C1-C2-C3-C4 -87°; C6-C7-N8-C9 23°; C7-N8-C9-O10 -82°; N8-C9-O10-C11 -63° | 0.6 |

### CSc1cccc(NC(C)=O)c1

| conformer | shape | ΔE (kJ/mol) |
| --- | --- | --- |
| 1 | C1-S2-C3-C4 179°; C6-C7-N8-C9 176°; C7-N8-C9-C10 -179° | 0.0 |
| 2 | C1-S2-C3-C4 179°; C6-C7-N8-C9 179°; C7-N8-C9-C10 -177° | 0.0 |
| 3 | C1-S2-C3-C4 0°; C6-C7-N8-C9 0°; C7-N8-C9-C10 -178° | 3.5 |
| 4 | C1-S2-C3-C4 -77°; C6-C7-N8-C9 5°; C7-N8-C9-C10 176° | 7.6 |
| 5 | C1-S2-C3-C4 -106°; C6-C7-N8-C9 0°; C7-N8-C9-C10 -177° | 8.2 |

### N#CC[C@H](N)C(=O)NCCN

| conformer | shape | ΔE (kJ/mol) |
| --- | --- | --- |
| 1 | C2-C3-C4-N5 53°; C3-C4-N5-H15 72°; C3-C4-C6-O7 -37°; C4-C6-N8-C9 178°; C6-N8-C9-C10 -144° | 0.0 |
| 2 | C2-C3-C4-N5 -58°; C3-C4-N5-H15 -48°; C3-C4-C6-O7 -33°; C4-C6-N8-C9 175°; C6-N8-C9-C10 -82° | 3.2 |
| 3 | C2-C3-C4-N5 58°; C3-C4-N5-H15 166°; C3-C4-C6-O7 -74°; C4-C6-N8-C9 -173°; C6-N8-C9-C10 80° | 4.6 |
| 4 | C2-C3-C4-N5 -61°; C3-C4-N5-H15 46°; C3-C4-C6-O7 -72°; C4-C6-N8-C9 -176°; C6-N8-C9-C10 -84° | 7.1 |

### C[C@H](CC(F)F)OC(=O)CC(=O)O

| conformer | shape | ΔE (kJ/mol) |
| --- | --- | --- |
| 1 | C1-C2-C3-C4 178°; C2-C3-C4-F5 -59°; C1-C2-O7-C8 -81°; C2-O7-C8-O9 -1°; O7-C8-C10-C11 -178°; hydrogen bond O13-H···O9 1.75 Å | 0.0 |
| 2 | C1-C2-C3-C4 178°; C2-C3-C4-F5 74°; C1-C2-O7-C8 -144°; C2-O7-C8-O9 4°; O7-C8-C10-C11 -156°; hydrogen bond O13-H···O9 1.77 Å | 0.1 |
| 3 | C1-C2-C3-C4 -180°; C2-C3-C4-F5 -168°; C1-C2-O7-C8 -146°; C2-O7-C8-O9 4°; O7-C8-C10-C11 -165° | 4.3 |
| 4 | C1-C2-C3-C4 64°; C2-C3-C4-F5 177°; C1-C2-O7-C8 -79°; C2-O7-C8-O9 -6°; O7-C8-C10-C11 -78° | 4.5 |
| 5 | C1-C2-C3-C4 169°; C2-C3-C4-F5 -70°; C1-C2-O7-C8 -133°; C2-O7-C8-O9 -10°; O7-C8-C10-C11 -74° | 4.7 |